# Conformers, calculated (gas phase, atoms numbered as in the SMILES, hydrogens last, ±0.004 eV)

## CC#CCC(=N)OCCO

conformer,shape,relative energy (eV)
1,C3-C4-C5-N6 2°; C4-C5-O7-C8 -174°; C5-O7-C8-C9 -72°; O7-C8-C9-O10 95°; C8-C9-O10-H21 -43°; hydrogen bond O10-H···N6 1.90 Å,0.000
2,C3-C4-C5-N6 1°; C4-C5-O7-C8 -174°; C5-O7-C8-C9 -73°; O7-C8-C9-O10 95°; C8-C9-O10-H21 -43°; hydrogen bond O10-H···N6 1.90 Å,0.000
3,C3-C4-C5-N6 -1°; C4-C5-O7-C8 179°; C5-O7-C8-C9 -179°; O7-C8-C9-O10 63°; C8-C9-O10-H21 -56°,0.063
4,C3-C4-C5-N6 0°; C4-C5-O7-C8 180°; C5-O7-C8-C9 -86°; O7-C8-C9-O10 -61°; C8-C9-O10-H21 54°,0.087

## CN1CCO[C@H](c2ccccc2)C1

conformer,shape,relative energy (eV)
1,O5-C6-C7-C8 -35°; C1 on N2 equatorial; C7 on C6 equatorial,0.000
2,O5-C6-C7-C8 -128°; C1 on N2 equatorial; C7 on C6 equatorial,0.074
3,O5-C6-C7-C8 -34°; C1 on N2 axial; C7 on C6 equatorial,0.161
4,O5-C6-C7-C8 -125°; C1 on N2 axial; C7 on C6 equatorial,0.246